Calculated conformers of CO[C@H]1NC(=O)[C@H]1c1ccc([N+](=O)[O-])cc1 (gas phase, atoms numbered as in the SMILES, hydrogens last, machine-learned potential, ±0.4 kJ/mol)

| conformer | shape | relative energy (kJ/mol) |
| --- | --- | --- |
| 1 | C1-O2-C3-N4 175°; C5-C7-C8-C9 41°; C10-C11-N12-O13 -179° | 0.00 |
| 2 | C1-O2-C3-N4 74°; C5-C7-C8-C9 -20°; C10-C11-N12-O13 -180° | 3.12 |
| 3 | C1-O2-C3-N4 75°; C5-C7-C8-C9 -149°; C10-C11-N12-O13 179° | 3.39 |
| 4 | C1-O2-C3-N4 -38°; C5-C7-C8-C9 -25°; C10-C11-N12-O13 1° | 3.57 |